Relaxed molecules: calculated positions (Å); atoms in the order of the SMILES, hydrogens last

**C#CC[C@](O)(C#N)S(C)(=O)=O**

atom	x (Å)	y (Å)	z (Å)
C1	-2.700	0.851	-0.425
C2	-1.634	1.168	0.040
C3	-0.338	1.556	0.582
C4	0.823	0.709	0.062
O5	1.996	1.261	0.564
C6	0.838	0.622	-1.409
N7	0.858	0.519	-2.562
S8	0.770	-1.020	0.747
C9	-0.235	-1.974	-0.338
O10	0.146	-0.954	2.030
O11	2.134	-1.457	0.620
H12	-3.643	0.585	-0.832
H13	-0.114	2.589	0.319
H14	-0.330	1.466	1.667
H15	2.689	0.587	0.506
H16	-0.266	-2.962	0.119
H17	-1.226	-1.533	-0.372
H18	0.226	-2.014	-1.318

Bonds of each atom but hydrogen, with their lengths:
C1: C2 1.205, H12 1.061
C2: C1 1.205, C3 1.457
C3: C2 1.457, C4 1.528, H13 1.089, H14 1.089
C4: C3 1.528, O5 1.390, C6 1.474, S8 1.861
O5: C4 1.390, H15 0.968
C6: C4 1.474, N7 1.158
N7: C6 1.158
S8: C4 1.861, C9 1.760, O10 1.428, O11 1.438
C9: S8 1.760, H16 1.089, H17 1.085, H18 1.084
O10: S8 1.428
O11: S8 1.438

Double bonds: S8=O10, S8=O11
Triple bonds: C1#C2, C6#N7

**C=CC/C=N/C(=O)CBr**

atom	x (Å)	y (Å)	z (Å)
C1	-1.514	0.936	-2.771
C2	-0.656	1.086	-1.764
C3	0.536	0.198	-1.537
C4	0.372	-0.571	-0.266
N5	1.110	-0.358	0.746
C6	0.894	-1.142	1.889
O7	1.038	-2.341	1.917
C8	0.557	-0.345	3.125
Br9	-1.191	0.471	2.898
H10	-1.385	0.154	-3.508
H11	-2.361	1.597	-2.888
H12	-0.807	1.875	-1.037
H13	0.628	-0.504	-2.368
H14	1.452	0.785	-1.466
H15	-0.434	-1.308	-0.230
H16	1.259	0.468	3.277
H17	0.499	-0.999	3.985

Bonds of each atom but hydrogen, with their lengths:
C1: C2 1.331, H10 1.082, H11 1.081
C2: C1 1.331, C3 1.504, H12 1.083
C3: C2 1.504, C4 1.495, H13 1.092, H14 1.090
C4: C3 1.495, N5 1.270, H15 1.093
N5: C4 1.270, C6 1.403
C6: N5 1.403, O7 1.208, C8 1.509
O7: C6 1.208
C8: C6 1.509, Br9 1.942, H16 1.085, H17 1.082
Br9: C8 1.942

Double bonds: C1=C2, C4=N5, C6=O7

C4=N5 E: C3 and C6 on opposite sides

**CC(=O)NC1C=CC=CC=C1**

atom	x (Å)	y (Å)	z (Å)
C1	-0.960	1.930	2.402
C2	-0.141	1.894	1.136
O3	0.147	2.910	0.525
N4	0.268	0.663	0.731
C5	0.941	0.494	-0.548
C6	-0.018	0.430	-1.707
C7	-0.954	-0.529	-1.851
C8	-1.089	-1.721	-1.049
C9	-0.086	-2.369	-0.401
C10	1.306	-1.986	-0.394
C11	1.796	-0.740	-0.538
H12	-0.486	2.614	3.102
H13	-1.069	0.953	2.869
H14	-1.944	2.327	2.161
H15	-0.119	-0.153	1.172
H16	1.565	1.375	-0.667
H17	0.020	1.240	-2.423
H18	-1.680	-0.409	-2.645
H19	-2.059	-2.202	-1.061
H20	-0.325	-3.321	0.056
H21	2.018	-2.794	-0.273
H22	2.868	-0.604	-0.601

Bonds of each atom but hydrogen, with their lengths:
C1: C2 1.508, H12 1.087, H13 1.088, H14 1.088
C2: C1 1.508, O3 1.220, N4 1.359
O3: C2 1.220
N4: C2 1.359, C5 1.455, H15 1.005
C5: N4 1.455, C6 1.506, C11 1.501, H16 1.086
C6: C5 1.506, C7 1.348, H17 1.082
C7: C6 1.348, C8 1.443, H18 1.083
C8: C7 1.443, C9 1.359, H19 1.083
C9: C8 1.359, C10 1.444, H20 1.083
C10: C9 1.444, C11 1.347, H21 1.084
C11: C5 1.501, C10 1.347, H22 1.082

Double bonds: C2=O3, C6=C7, C8=C9, C10=C11

**COC(COC(C)=O)(OC)C1CCC1**

atom	x (Å)	y (Å)	z (Å)
C1	-0.921	-0.205	2.415
O2	0.115	-0.308	1.451
C3	-0.280	-0.797	0.197
C4	-1.469	-0.043	-0.392
O5	-1.202	1.358	-0.323
C6	-2.180	2.144	-0.810
C7	-1.792	3.590	-0.723
O8	-3.213	1.717	-1.258
O9	-0.808	-2.104	0.295
C10	0.103	-3.102	0.725
C11	0.942	-0.713	-0.706
C12	2.339	-1.154	-0.201
C13	2.948	0.004	-1.016
C14	1.560	0.675	-1.003
H15	-1.481	-1.137	2.492
H16	-0.434	0.005	3.362
H17	-1.602	0.612	2.177
H18	-1.619	-0.346	-1.426
H19	-2.376	-0.280	0.162
H20	-2.619	4.207	-1.054
H21	-0.921	3.766	-1.350
H22	-1.518	3.839	0.300
H23	0.766	-3.409	-0.084
H24	0.700	-2.754	1.569
H25	-0.498	-3.952	1.034
H26	0.697	-1.226	-1.639
H27	2.428	-0.973	0.868
H28	2.667	-2.166	-0.429
H29	3.223	-0.320	-2.019
H30	3.780	0.551	-0.577
H31	1.226	1.198	-1.896
H32	1.445	1.325	-0.139

Bonds of each atom but hydrogen, with their lengths:
C1: O2 1.419, H15 1.090, H16 1.085, H17 1.090
O2: C1 1.419, C3 1.403
C3: O2 1.403, C4 1.526, O9 1.413, C11 1.522
C4: C3 1.526, O5 1.428, H18 1.088, H19 1.089
O5: C4 1.428, C6 1.346
C6: O5 1.346, C7 1.500, O8 1.204
C7: C6 1.500, H20 1.084, H21 1.088, H22 1.088
O8: C6 1.204
O9: C3 1.413, C10 1.418
C10: O9 1.418, H23 1.090, H24 1.091, H25 1.086
C11: C3 1.522, C12 1.550, C14 1.548, H26 1.093
C12: C11 1.550, C13 1.541, H27 1.088, H28 1.088
C13: C12 1.541, C14 1.542, H29 1.089, H30 1.088
C14: C11 1.548, C13 1.542, H31 1.087, H32 1.087

Double bond: C6=O8

**CC#C/C=C/C(=O)OCF**

atom	x (Å)	y (Å)	z (Å)
C1	-3.704	-2.239	-1.283
C2	-2.473	-1.714	-0.705
C3	-1.450	-1.276	-0.232
C4	-0.245	-0.798	0.343
C5	0.309	0.386	0.043
C6	1.566	0.783	0.695
O7	2.186	0.139	1.498
O8	1.949	2.022	0.266
C9	3.165	2.485	0.780
F10	4.190	1.998	0.020
H11	-3.510	-3.181	-1.794
H12	-4.444	-2.419	-0.506
H13	-4.122	-1.538	-2.001
H14	0.260	-1.429	1.066
H15	-0.132	1.067	-0.669
H16	3.147	3.565	0.679
H17	3.307	2.148	1.801

Bonds of each atom but hydrogen, with their lengths:
C1: C2 1.458, H11 1.089, H12 1.088, H13 1.087
C2: C1 1.458, C3 1.209
C3: C2 1.209, C4 1.418
C4: C3 1.418, C5 1.341, H14 1.084
C5: C4 1.341, C6 1.471, H15 1.079
C6: C5 1.471, O7 1.202, O8 1.366
O7: C6 1.202
O8: C6 1.366, C9 1.399
C9: O8 1.399, F10 1.366, H16 1.085, H17 1.085
F10: C9 1.366

Double bonds: C4=C5, C6=O7
Triple bond: C2#C3

C4=C5 E: C3 and C6 on opposite sides

**CC(=O)C[C@H](C=O)N(C)C**

atom	x (Å)	y (Å)	z (Å)
C1	-2.785	1.701	-0.415
C2	-1.426	1.586	0.212
O3	-0.861	2.531	0.720
C4	-0.780	0.213	0.204
C5	0.720	0.320	-0.066
C6	0.962	0.748	-1.499
O7	0.085	1.097	-2.252
N8	1.535	-0.851	0.204
C9	1.049	-2.049	-0.458
C10	1.733	-1.084	1.623
H11	-2.691	1.488	-1.480
H12	-3.186	2.699	-0.267
H13	-3.458	0.956	0.011
H14	-0.948	-0.225	1.192
H15	-1.268	-0.423	-0.533
H16	1.110	1.139	0.548
H17	2.018	0.717	-1.814
H18	0.887	-1.852	-1.518
H19	1.797	-2.834	-0.370
H20	0.109	-2.425	-0.031
H21	0.809	-1.363	2.147
H22	2.448	-1.896	1.753
H23	2.140	-0.189	2.089

Bonds of each atom but hydrogen, with their lengths:
C1: C2 1.501, H11 1.090, H12 1.086, H13 1.091
C2: C1 1.501, O3 1.213, C4 1.517
O3: C2 1.213
C4: C2 1.517, C5 1.528, H14 1.094, H15 1.089
C5: C4 1.528, C6 1.515, N8 1.452, H16 1.095
C6: C5 1.515, O7 1.207, H17 1.102
O7: C6 1.207
N8: C5 1.452, C9 1.452, C10 1.452
C9: N8 1.452, H18 1.090, H19 1.088, H20 1.099
C10: N8 1.452, H21 1.098, H22 1.090, H23 1.088

Double bonds: C2=O3, C6=O7

C5 [C@H]: H16, C6, N8 anticlockwise seen from C4